Conformers of C#Cc1ccc(N(N)[C@@H](Nc2cocn2)C(N)=O)c(Cl)c1C(N)=O, computed (isolated molecules, atoms numbered as in the SMILES, hydrogens last, machine-learned potential, ±0.004 eV):

conformer  shape                                                                                                                              energy above the lowest (eV)
1          C5-C6-N7-N8 20°; C6-N7-N8-H28 -96°; C6-N7-C9-N10 77°; N7-C9-N10-C11 -100°; C9-N10-C11-C12 -168°; hydrogen bond N10-H···O18 2.08 Å  0.000
2          C5-C6-N7-N8 18°; C6-N7-N8-H28 60°; C6-N7-C9-N10 71°; N7-C9-N10-C11 -106°; C9-N10-C11-C12 -158°; hydrogen bond N10-H···O18 2.09 Å   0.066
3          C5-C6-N7-N8 18°; C6-N7-N8-H28 60°; C6-N7-C9-N10 72°; N7-C9-N10-C11 -107°; C9-N10-C11-C12 -155°; hydrogen bond N10-H···O18 2.08 Å   0.067
4          C5-C6-N7-N8 -107°; C6-N7-N8-H28 44°; C6-N7-C9-N10 -67°; N7-C9-N10-C11 -99°; C9-N10-C11-C12 28°; hydrogen bond N10-H···O18 2.09 Å   0.134
5          C5-C6-N7-N8 22°; C6-N7-N8-H28 151°; C6-N7-C9-N10 71°; N7-C9-N10-C11 76°; C9-N10-C11-C12 25°; hydrogen bond N8-H···O18 2.25 Å       0.322